# Isomers (computed, isolated molecules, 298.15 K, from a machine-learned potential, ±0.012 eV)

## C18H26N2O3S

isomer: relative enthalpy (eV)
- CC(=O)[C@@]1(NCc2ccccc2)SC[C@H]([N+](=O)[O-])C[C@@H]1C(C)(C)C: 0.000
- CC(=O)[C@@]1(NCc2ccccc2)SC[C@H]([N+](=O)[O-])C[C@H]1C(C)(C)C: 0.013
- CC(=O)[C@@]1(NCc2ccccc2)SC[C@@H]([N+](=O)[O-])C[C@H]1C(C)(C)C: 0.031

## C11H12O2

- C=CO[C@@H](O)/C=C\c1ccccc1: 0.070
- C=CO[C@@H](O)/C=C/c1ccccc1: 0.000